Computed reaction enthalpies from bond strengths (gas phase, 298.15 K, bond dissociation enthalpies in kJ/mol, from a machine-learned potential, ±2 kJ/mol):

OB(O)C=CCc1ccccc1 + hydrogen fluoride, F -> fluorobenzene, Fc1ccccc1 + CC=CB(O)O; broken C-C in OB(O)C=CCc1ccccc1 364.4, F-H in hydrogen fluoride, F 570.3; formed C-F in fluorobenzene, Fc1ccccc1 529.5, C-H in CC=CB(O)O 360.0; ΔH 934.7 - 889.5 = 45.2 kJ/mol